Computed conformers (isolated molecules, atoms numbered as in the SMILES, hydrogens last, ±0.1 kcal/mol)

C[Si](C)(C)[C@H](CO)c1cccs1:

| conformer | shape | ΔE (kcal/mol) |
| --- | --- | --- |
| 1 | C1-Si2-C5-C6 -67°; Si2-C5-C6-O7 171°; C5-C6-O7-H25 55°; Si2-C5-C8-C9 -106° | 0.00 |
| 2 | C1-Si2-C5-C6 -51°; Si2-C5-C6-O7 -65°; C5-C6-O7-H25 -65°; Si2-C5-C8-C9 56° | 0.74 |
| 3 | C1-Si2-C5-C6 -167°; Si2-C5-C6-O7 -58°; C5-C6-O7-H25 -73°; Si2-C5-C8-C9 -115° | 0.84 |
| 4 | C1-Si2-C5-C6 -80°; Si2-C5-C6-O7 52°; C5-C6-O7-H25 68°; Si2-C5-C8-C9 -104° | 1.39 |
| 5 | C1-Si2-C5-C6 171°; Si2-C5-C6-O7 168°; C5-C6-O7-H25 173°; Si2-C5-C8-C9 -105° | 2.03 |

C[Si](C)(C)[C@H](CO)c1ncncn1:

| conformer | shape | ΔE (kcal/mol) |
| --- | --- | --- |
| 1 | C1-Si2-C5-C6 -155°; Si2-C5-C6-O7 -52°; C5-C6-O7-H26 -64°; Si2-C5-C8-N9 -79°; hydrogen bond O7-H···N13 2.12 Å | 0.00 |
| 2 | C1-Si2-C5-C6 -37°; Si2-C5-C6-O7 -178°; C5-C6-O7-H26 71°; Si2-C5-C8-N9 -70°; hydrogen bond O7-H···N13 2.22 Å | 1.74 |
| 3 | C1-Si2-C5-C6 155°; Si2-C5-C6-O7 56°; C5-C6-O7-H26 179°; Si2-C5-C8-N9 85° | 3.53 |

C[Si](C)(C)[C@H](Cc1nnns1)Cc1nc(C(F)(F)F)ns1:

| conformer | shape | ΔE (kcal/mol) |
| --- | --- | --- |
| 1 | C1-Si2-C5-C6 52°; Si2-C5-C6-C7 173°; C5-C6-C7-N8 -75°; Si2-C5-C12-C13 64°; C5-C12-C13-N14 62° | 0.00 |
| 2 | C1-Si2-C5-C6 -40°; Si2-C5-C6-C7 -65°; C5-C6-C7-N8 91°; Si2-C5-C12-C13 -170°; C5-C12-C13-N14 -78° | 0.02 |
| 3 | C1-Si2-C5-C6 -164°; Si2-C5-C6-C7 -62°; C5-C6-C7-N8 -61°; Si2-C5-C12-C13 -174°; C5-C12-C13-N14 67° | 0.27 |
| 4 | C1-Si2-C5-C6 157°; Si2-C5-C6-C7 171°; C5-C6-C7-N8 -24°; Si2-C5-C12-C13 76°; C5-C12-C13-N14 -64° | 1.29 |

C[Si](C)(C)[C@](Cl)(NC(=O)C[C@H](N)S(N)(=O)=O)c1nn[nH]n1:

| conformer | shape | ΔE (kcal/mol) |
| --- | --- | --- |
| 1 | C1-Si2-C5-Cl6 -157°; Si2-C5-N7-C8 -63°; C5-N7-C8-O9 -3°; N7-C8-C10-C11 103°; C8-C10-C11-N12 53°; hydrogen bond N7-H···O15 2.21 Å; hydrogen bond N14-H···N18 2.00 Å | 0.00 |
| 2 | C1-Si2-C5-Cl6 -149°; Si2-C5-N7-C8 -57°; C5-N7-C8-O9 12°; N7-C8-C10-C11 48°; C8-C10-C11-N12 -75°; hydrogen bond N7-H···N12 2.04 Å | 1.10 |
| 3 | C1-Si2-C5-Cl6 -170°; Si2-C5-N7-C8 -17°; C5-N7-C8-O9 13°; N7-C8-C10-C11 115°; C8-C10-C11-N12 63°; hydrogen bond N12-H···O9 2.18 Å | 2.56 |
| 4 | C1-Si2-C5-Cl6 -151°; Si2-C5-N7-C8 -53°; C5-N7-C8-O9 8°; N7-C8-C10-C11 142°; C8-C10-C11-N12 -73° | 3.64 |
| 5 | C1-Si2-C5-Cl6 67°; Si2-C5-N7-C8 -81°; C5-N7-C8-O9 10°; N7-C8-C10-C11 -152°; C8-C10-C11-N12 -154° | 3.79 |

C[Si](C)(C)[C@](Cl)(NC(=O)C[C@@H](N)S(N)(=O)=O)c1nn[nH]n1:

| conformer | shape | ΔE (kcal/mol) |
| --- | --- | --- |
| 1 | C1-Si2-C5-Cl6 67°; Si2-C5-N7-C8 -171°; C5-N7-C8-O9 2°; N7-C8-C10-C11 -71°; C8-C10-C11-N12 160°; hydrogen bond N14-H···O9 2.21 Å | 0.00 |
| 2 | C1-Si2-C5-Cl6 31°; Si2-C5-N7-C8 44°; C5-N7-C8-O9 -9°; N7-C8-C10-C11 -47°; C8-C10-C11-N12 73°; hydrogen bond N7-H···N12 2.04 Å | 0.94 |
| 3 | C1-Si2-C5-Cl6 -60°; Si2-C5-N7-C8 -175°; C5-N7-C8-O9 3°; N7-C8-C10-C11 -30°; C8-C10-C11-N12 73°; hydrogen bond N7-H···N12 2.04 Å | 1.53 |
| 4 | C1-Si2-C5-Cl6 85°; Si2-C5-N7-C8 -60°; C5-N7-C8-O9 11°; N7-C8-C10-C11 -133°; C8-C10-C11-N12 68° | 2.68 |
| 5 | C1-Si2-C5-Cl6 84°; Si2-C5-N7-C8 -59°; C5-N7-C8-O9 11°; N7-C8-C10-C11 -134°; C8-C10-C11-N12 67° | 3.00 |

C[Si](C)(C)[C@H](Cl)Cc1cccc(Cl)c1:

| conformer | shape | ΔE (kcal/mol) |
| --- | --- | --- |
| 1 | C1-Si2-C5-Cl6 73°; Si2-C5-C7-C8 -61°; C5-C7-C8-C9 -64° | 0.00 |
| 2 | C1-Si2-C5-Cl6 -175°; Si2-C5-C7-C8 -173°; C5-C7-C8-C9 -98° | 0.22 |